**Bond dissociation enthalpies of CN(C)c1ccc(CN)[nH]1, calculated (gas phase, 298.15 K, ±0.5 kcal/mol)**

| bond | radicals formed | bond dissociation enthalpy (kcal/mol) |
| --- | --- | --- |
| C-N | [CH3] + C[N]c1ccc(CN)[nH]1 | 59.4 |
| C-N | [CH2]c1ccc(N(C)C)[nH]1 + [NH2] | 70.4 |
| N-H | CN(C)C1=CC=C(CN)[N]1 + [H] | 75.8 |
| C-H | CN(C)c1ccc([CH]N)[nH]1 + [H] | 82.5 |
| C-H | [CH2]N(C)c1ccc(CN)[nH]1 + [H] | 91.0 |
| N-H | CN(C)c1ccc(C[NH])[nH]1 + [H] | 100.2 |
| C-N | C[N]C + NCc1cc[c][nH]1 | 100.4 |
| C-C | CN(C)c1cc[c][nH]1 + [CH2]N | 103.8 |
| C-H | CN(C)c1c[c]c(CN)[nH]1 + [H] | 118.8 |
| C-H | CN(C)c1[c]cc(CN)[nH]1 + [H] | 119.3 |